## Heats of reaction, computed (isolated molecules, 298.15 K, ±0.6 kcal/mol)

| reaction | ΔH (kcal/mol) |
| --- | --- |
| NS(=O)(=O)c1nc[nH]n1 + ClCl (chlorine) → NS(=O)(=O)c1n[nH]c(Cl)n1 + Cl (hydrogen chloride) | -25.5 |
| NS(=O)(=O)c1nc[nH]n1 + O[N+](=O)[O-] (nitric acid) → NS(=O)(=O)c1n[nH]c([N+](=O)[O-])n1 + O (water) | -19.8 |
| NS(=O)(=O)c1ncc[nH]1 + ClCl (chlorine) → NS(=O)(=O)c1nc(Cl)c[nH]1 + Cl (hydrogen chloride) | -26.8 |
| NS(=O)(=O)c1ncc[nH]1 + ClCl (chlorine) → NS(=O)(=O)c1ncc(Cl)[nH]1 + Cl (hydrogen chloride) | -24.9 |